A relaxed molecule, computed positions (nm). Atoms in no particular order

26
C12H12BrF
H -0.0960 0.1041 -0.1590
C -0.0439 -0.1933 0.2753
H 0.1328 -0.0665 -0.0576
C 0.0779 0.0619 -0.2782
H 0.1361 -0.1427 0.1719
H -0.2265 -0.0021 -0.0064
Br -0.0200 0.2590 0.0779
C 0.0282 -0.1342 0.1724
C 0.1136 0.1305 0.0083
C -0.0233 0.0234 -0.1708
H 0.1331 -0.0266 -0.3113
H 0.0047 -0.2473 0.3552
H 0.0265 0.1001 -0.3666
C -0.1817 -0.1824 0.2735
C -0.2488 -0.1150 0.1732
H 0.1760 0.1128 0.0956
C -0.1746 -0.0560 0.0715
H 0.2592 0.2753 -0.0712
C -0.0355 -0.0646 0.0695
C 0.1900 0.1976 -0.1005
H -0.0780 -0.0661 -0.2002
H -0.3565 -0.1088 0.1756
C 0.0479 0.0003 -0.0380
F -0.2527 -0.2396 0.3721
C 0.1752 0.1650 -0.2292
H 0.2364 0.2151 -0.3032

SMILES: Fc1ccc([C@H]2CCC=C[C@H]2Br)cc1